**Bond dissociation enthalpy by substituent, computed (isolated molecules, 298.15 K, ±0.02 eV)**

substituent: molecule; product; bond dissociation enthalpy (eV)
- methyl: CSc1ccc(C)cc1; CSc1c[c]c(C)cc1 + [H]; 4.870
- methylperoxy: COOc1ccc(SC)cc1; COOc1[c]cc(SC)cc1 + [H]; 4.969
- methoxy: COc1ccc(SC)cc1; COc1[c]cc(SC)cc1 + [H]; 4.874
- dimethylphosphoryl: CSc1ccc(P(C)(C)=O)cc1; CSc1c[c]c(P(C)(C)=O)cc1 + [H]; 4.832
- cyclopropyl: CSc1ccc(C2CC2)cc1; CSc1c[c]c(C2CC2)cc1 + [H]; 4.849
- azido: CSc1ccc(N=[N+]=[N-])cc1; CSc1c[c]c(N=[N+]=[N-])cc1 + [H]; 4.930
- 2-thienyl: CSc1ccc(-c2cccs2)cc1; CSc1c[c]c(-c2cccs2)cc1 + [H]; 4.877
- chloro: CSc1ccc(Cl)cc1; CSc1c[c]c(Cl)cc1 + [H]; 4.955

- H: 1-butanol (CCCCO); [CH2]CC + [CH2]O; 3.735
- cyclopropyl: OCCCCC1CC1; [CH2]O + [CH2]CCC1CC1; 3.731
- trifluoromethyl: OCCCCC(F)(F)F; [CH2]O + [CH2]CCC(F)(F)F; 3.757
- bromo: OCCCCBr; [CH2]O + [CH2]CCBr; 3.774
- cyano: N#CCCCCO; [CH2]CCC#N + [CH2]O; 3.780
- tert-butyl: CC(C)(C)CCCCO; [CH2]CCC(C)(C)C + [CH2]O; 3.743
- formyl: O=CCCCCO; [CH2]CCC=O + [CH2]O; 3.747
- carbamoyl: NC(=O)CCCCO; [CH2]CCC(N)=O + [CH2]O; 3.887

- ethyl: CCCCc1ccco1; CC[CH]Cc1ccco1 + [H]; 4.323
- fluoro: FCCc1ccco1; F[CH]Cc1ccco1 + [H]; 4.354
- H: 2-ethylfuran (CCc1ccco1); [CH2]Cc1ccco1 + [H]; 4.432
- cyclopropyl: c1coc(CCC2CC2)c1; [CH](Cc1ccco1)C1CC1 + [H]; 4.256
- hydroxy: 2-(2-hydroxyethyl)furan (OCCc1ccco1); O[CH]Cc1ccco1 + [H]; 4.143
- chloro: ClCCc1ccco1; Cl[CH]Cc1ccco1 + [H]; 4.271
- chloromethyl: ClCCCc1ccco1; ClC[CH]Cc1ccco1 + [H]; 4.297
- acetoxy: CC(=O)OCCc1ccco1; CC(=O)O[CH]Cc1ccco1 + [H]; 4.298